Reaction thermochemistry (computed, isolated molecules, 298.15 K, ±0.7 kcal/mol)

| reaction | type | heat of reaction (kcal/mol) | ΔG (kcal/mol) |
| --- | --- | --- | --- |
| CC(=O)c1cocc1S(C)(=O)=O + [H][H] ⇌ CC(O)c1cocc1S(C)(=O)=O | hydrogenation of the C=O bond | -15.7 | -6.0 |
| CC(=O)c1cocc1S(C)(=O)=O + NO ⇌ CC(=NO)c1cocc1S(C)(=O)=O + O | oxime formation | -10.6 | -9.2 |
| CC(=O)c1cocc1S(C)(=O)=O + C ⇌ CC + CS(=O)(=O)c1cocc1C=O | exchange of groups with methane | 10.1 | 9.4 |
| CC(=O)c1cocc1S(C)(=O)=O + ClCl ⇌ CC(=O)c1cocc1S(=O)(=O)CCl + Cl | chlorination of a saturated carbon | -23.6 | -23.0 |